Computed positions (nm), relaxed molecules. Atoms in no particular order

atom x y z
H1 -0.1519 -0.0293 -0.2316
H2 -0.0578 -0.2575 -0.1709
H3 0.2233 0.1277 -0.1181
H4 0.0702 -0.0422 -0.1405
H5 -0.2664 -0.1311 0.1082
C6 0.0403 -0.0496 -0.0355
C7 -0.1058 -0.0981 -0.0310
N8 0.2481 0.2557 0.0437
H9 0.1041 -0.1258 0.0103
C10 0.2212 0.1226 -0.0095
H11 0.0398 0.2676 0.0081
C12 0.0791 0.0712 0.1788
H13 0.2724 0.2513 0.1419
H14 -0.2055 -0.2844 -0.0781
H15 -0.1985 0.0845 -0.1050
H16 -0.2934 -0.0625 -0.1315
C17 -0.1039 -0.2452 -0.0728
O18 -0.0096 0.1859 -0.0088
C19 0.0779 0.0831 0.0302
H20 -0.0480 -0.3056 -0.0010
N21 0.0904 0.0666 0.2939
H22 -0.1067 -0.1396 0.1829
C23 -0.1925 -0.0209 -0.1306
H24 0.2910 0.0454 0.0237
H25 0.3245 0.2999 -0.0050
C26 -0.1666 -0.0869 0.1086
H27 -0.1762 0.0170 0.1398

Bonds of each atom but hydrogen, with their lengths:
C6: H4 0.1094, C7 0.1540, H9 0.1094, C19 0.1528
C7: C6 0.1540, C17 0.1529, C23 0.1530, C26 0.1527
N8: C10 0.1458, H13 0.1013, H25 0.1008
C10: H3 0.1087, N8 0.1458, C19 0.1539, H24 0.1092
C12: C19 0.1491, N21 0.1157
C17: H2 0.1091, C7 0.1529, H14 0.1090, H20 0.1092
O18: H11 0.0970, C19 0.1405
C19: C6 0.1528, C10 0.1539, C12 0.1491, O18 0.1405
N21: C12 0.1157
C23: H1 0.1092, C7 0.1530, H15 0.1086, H16 0.1091
C26: H5 0.1092, C7 0.1527, H22 0.1090, H27 0.1089

Triple bond: C12#N21

SMILES: CC(C)(C)C[C@@](O)(C#N)CN

Atoms in the order of the SMILES: C17, C7, C26, C23, C6, C19, O18, C12, N21, C10, N8

atom x y z
O1 0.1656 0.0100 -0.1838
C2 0.0629 -0.0522 -0.1729
H3 -0.1937 0.0913 0.1080
C4 -0.1244 -0.1459 -0.0567
H5 0.0894 -0.1307 -0.3382
O6 0.0207 -0.1360 -0.2709
H7 0.1623 0.0575 0.2012
C8 0.1365 -0.0088 0.1186
H9 0.2203 -0.0120 0.0495
C10 0.0305 0.1861 -0.0016
H11 0.1176 0.1951 -0.0655
H12 -0.1266 -0.2074 -0.1454
H13 0.1190 -0.1085 0.1587
H14 -0.0578 0.2188 -0.0564
F15 -0.1044 -0.2265 0.0511
F16 -0.2470 -0.0907 -0.0398
H17 -0.1274 -0.0491 0.1927
C18 -0.1037 0.0481 0.1510
H19 -0.0706 0.1124 0.2323
H20 0.0433 0.2518 0.0844
N21 -0.0233 -0.0469 -0.0661
C22 0.0107 0.0435 0.0496

Bonds of each atom but hydrogen, with their lengths:
O1: C2 0.1206
C2: O1 0.1206, O6 0.1357, N21 0.1373
C4: H12 0.1080, F15 0.1361, F16 0.1355, N21 0.1418
O6: C2 0.1357, H5 0.0963
C8: H7 0.1090, H9 0.1087, H13 0.1089, C22 0.1527
C10: H11 0.1084, H14 0.1089, H20 0.1090, C22 0.1528
F15: C4 0.1361
F16: C4 0.1355
C18: H3 0.1087, H17 0.1084, H19 0.1088, C22 0.1529
N21: C2 0.1373, C4 0.1418, C22 0.1507
C22: C8 0.1527, C10 0.1528, C18 0.1529, N21 0.1507

Double bond: O1=C2

SMILES: CC(C)(C)N(C(=O)O)C(F)F

Atoms in the order of the SMILES: C8, C22, C18, C10, N21, C2, O1, O6, C4, F16, F15

atom x y z
H1 0.2183 -0.1525 -0.0167
H2 -0.2645 -0.1349 -0.1197
C3 0.2035 -0.1045 0.0802
O4 0.0209 -0.0326 -0.1997
C5 -0.0423 -0.0668 0.0282
C6 0.1065 0.1229 0.0924
H7 0.2958 -0.0552 0.1097
C8 0.0896 -0.0086 0.0696
H9 0.1806 -0.1832 0.1523
H10 -0.1246 -0.0235 0.0846
H11 0.0283 0.3244 0.1156
C12 0.0018 0.2243 0.0779
H13 0.2036 0.1593 0.1235
H14 -0.2222 -0.0473 -0.2696
O15 -0.1078 0.2060 0.0280
H16 -0.2617 0.0410 -0.1197
H17 -0.0424 -0.1748 0.0455
C18 -0.0696 -0.0464 -0.1205
C19 -0.2140 -0.0477 -0.1613

Bonds of each atom but hydrogen, with their lengths:
C3: H1 0.1091, H7 0.1087, C8 0.1493, H9 0.1092
O4: C18 0.1211
C5: C8 0.1500, H10 0.1088, H17 0.1094, C18 0.1526
C6: C8 0.1345, C12 0.1465, H13 0.1083
C8: C3 0.1493, C5 0.1500, C6 0.1345
C12: C6 0.1465, H11 0.1102, O15 0.1218
O15: C12 0.1218
C18: O4 0.1211, C5 0.1526, C19 0.1501
C19: H2 0.1090, H14 0.1086, H16 0.1090, C18 0.1501

Double bonds: O4=C18, C6=C8, C12=O15

SMILES: CC(=O)C/C(C)=C\C=O

Atoms in the order of the SMILES: C19, C18, O4, C5, C8, C3, C6, C12, O15

atom x y z
C1 0.2925 0.1625 -0.0481
C2 -0.0404 -0.0081 0.1852
H3 0.3823 0.1014 -0.0415
H4 -0.2553 -0.1229 0.0677
H5 0.1803 -0.0591 0.0397
H6 -0.0517 -0.0668 -0.1521
H7 0.1067 0.1569 -0.1635
H8 0.2599 0.1344 0.1750
H9 0.2065 0.0140 -0.1973
O10 -0.0714 0.1026 0.2562
C11 -0.0782 -0.0879 -0.0483
C12 -0.0185 0.0218 0.0391
H13 -0.2420 -0.3049 -0.1039
H14 0.3194 0.2616 -0.0842
H15 -0.0659 0.1177 0.0168
H16 -0.2636 -0.1857 -0.2318
H17 -0.0790 0.0741 0.3482
H18 -0.2755 -0.0037 -0.0594
C19 -0.2858 -0.2078 -0.1273
O20 -0.0284 -0.1162 0.2369
C21 0.1794 0.0872 -0.1217
C22 0.2084 0.1528 0.0810
H23 0.1434 0.2397 0.0924
C24 0.1315 0.0358 0.0159
C25 -0.2295 -0.1000 -0.0359
H26 -0.3939 -0.2165 -0.1172
H27 -0.0315 -0.1830 -0.0217

Bonds of each atom but hydrogen, with their lengths:
C1: H3 0.1088, H14 0.1088, C21 0.1545, C22 0.1544
C2: O10 0.1351, C12 0.1507, O20 0.1204
O10: C2 0.1351, H17 0.0966
C11: H6 0.1092, C12 0.1524, C25 0.1523, H27 0.1092
C12: C2 0.1507, C11 0.1524, H15 0.1093, C24 0.1524
C19: H13 0.1091, H16 0.1091, C25 0.1521, H26 0.1089
O20: C2 0.1204
C21: C1 0.1545, H7 0.1090, H9 0.1087, C24 0.1545
C22: C1 0.1544, H8 0.1088, H23 0.1091, C24 0.1544
C24: H5 0.1093, C12 0.1524, C21 0.1545, C22 0.1544
C25: H4 0.1092, C11 0.1523, H18 0.1093, C19 0.1521

Double bond: C2=O20

SMILES: CCC[C@@H](C(=O)O)C1CCC1

Atoms in the order of the SMILES: C19, C25, C11, C12, C2, O20, O10, C24, C21, C1, C22

atom x y z
C1 0.1010 -0.2909 -0.0588
C2 0.1745 -0.4728 -0.3550
C3 0.1448 -0.3837 -0.2790
H4 -0.2680 0.3125 -0.1829
H5 0.1133 -0.3105 0.2050
C6 -0.1566 0.4210 -0.0349
H7 0.0571 -0.1383 0.3731
H8 0.0078 -0.0371 -0.1075
H9 0.0893 -0.1813 -0.2394
H10 0.0489 0.2796 0.1944
C11 -0.1521 0.1813 -0.0594
C12 0.0781 -0.2131 0.1734
H13 -0.0344 0.5002 0.1229
C14 -0.0218 0.2866 0.1128
C15 0.0469 -0.1161 0.2678
C16 -0.0135 0.0377 0.0913
H17 -0.1928 0.5178 -0.0666
C18 -0.1985 0.3057 -0.1004
C19 -0.0629 0.1701 0.0476
H20 0.2003 -0.5516 -0.4213
H21 -0.1869 0.0919 -0.1094
C22 0.0649 -0.1863 0.0368
H23 0.1240 -0.3880 -0.0165
C24 -0.0681 0.4110 0.0719
C25 0.0017 0.0087 0.2274
C26 0.0184 -0.0604 -0.0023
H27 -0.0249 0.0832 0.3011
C28 0.1093 -0.2767 -0.1923

Bonds of each atom but hydrogen, with their lengths:
C1: C22 0.1462, H23 0.1084, C28 0.1345
C2: C3 0.1208, H20 0.1062
C3: C2 0.1208, C28 0.1422
C6: H17 0.1081, C18 0.1391, C24 0.1391
C11: C18 0.1390, C19 0.1398, H21 0.1082
C12: H5 0.1083, C15 0.1389, C22 0.1398
C14: H10 0.1082, C19 0.1397, C24 0.1389
C15: H7 0.1081, C12 0.1389, C25 0.1387
C16: C19 0.1479, C25 0.1400, C26 0.1393
C18: H4 0.1081, C6 0.1391, C11 0.1390
C19: C11 0.1398, C14 0.1397, C16 0.1479
C22: C1 0.1462, C12 0.1398, C26 0.1398
C24: C6 0.1391, H13 0.1081, C14 0.1389
C25: C15 0.1387, C16 0.1400, H27 0.1081
C26: H8 0.1083, C16 0.1393, C22 0.1398
C28: C1 0.1345, C3 0.1422, H9 0.1083

Double bond: C1=C28
Triple bond: C2#C3
Aromatic bonds: C6:C18, C6:C24, C11:C18, C11:C19, C12:C15, C12:C22, C14:C19, C14:C24, C15:C25, C16:C25, C16:C26, C22:C26

SMILES: C#C/C=C/c1cccc(-c2ccccc2)c1

Atoms in the order of the SMILES: C2, C3, C28, C1, C22, C12, C15, C25, C16, C19, C14, C24, C6, C18, C11, C26

atom x y z
C1 0.0029 0.2235 -0.1213
O2 -0.0024 0.2969 -0.2114
H3 -0.1362 0.0065 -0.0961
H4 0.0972 -0.2781 0.0902
Br5 0.1227 0.1916 0.1214
C6 0.0080 0.1403 -0.0198
C7 0.0303 -0.1934 0.0927
H8 -0.0298 -0.1798 0.1818
H9 -0.1299 0.0121 0.0797
H10 0.0838 -0.1227 -0.0973
C11 0.0219 -0.1085 -0.0094
C12 -0.0684 0.0113 -0.0105

Bonds of each atom but hydrogen, with their lengths:
C1: O2 0.1163, C6 0.1313
O2: C1 0.1163
Br5: C6 0.1890
C6: C1 0.1313, Br5 0.1890, C12 0.1502
C7: H4 0.1080, H8 0.1083, C11 0.1331
C11: C7 0.1331, H10 0.1084, C12 0.1500
C12: H3 0.1093, C6 0.1502, H9 0.1092, C11 0.1500

Double bonds: C1=O2, C1=C6, C7=C11

SMILES: C=CCC(Br)=C=O

Atoms in the order of the SMILES: C7, C11, C12, C6, Br5, C1, O2

atom x y z
H1 -0.1776 -0.0952 -0.1144
H2 0.3476 -0.0891 -0.2156
H3 -0.3419 -0.0864 0.0723
O4 0.2074 -0.1012 -0.0012
C5 -0.1546 -0.0435 -0.0224
H6 0.1968 -0.0830 -0.3104
H7 0.2700 0.0665 -0.2544
C8 0.2531 -0.0379 -0.2289
C9 -0.0320 0.0189 -0.0082
H10 0.0988 0.1337 0.1163
C11 -0.0896 0.0913 0.2122
O12 0.0542 0.0175 -0.1177
C13 -0.2459 -0.0379 0.0825
C14 -0.2136 0.0293 0.1998
C15 0.1736 -0.0465 -0.1023
H16 -0.0639 0.1434 0.3033
H17 -0.2845 0.0333 0.2812
C18 0.0021 0.0866 0.1079

Bonds of each atom but hydrogen, with their lengths:
O4: C15 0.1198
C5: H1 0.1080, C9 0.1383, C13 0.1392
C8: H2 0.1083, H6 0.1088, H7 0.1088, C15 0.1497
C9: C5 0.1383, O12 0.1394, C18 0.1387
C11: C14 0.1392, H16 0.1080, C18 0.1390
O12: C9 0.1394, C15 0.1363
C13: H3 0.1080, C5 0.1392, C14 0.1390
C14: C11 0.1392, C13 0.1390, H17 0.1080
C15: O4 0.1198, C8 0.1497, O12 0.1363
C18: C9 0.1387, H10 0.1079, C11 0.1390

Double bond: O4=C15
Aromatic bonds: C5:C9, C5:C13, C9:C18, C11:C14, C11:C18, C13:C14

SMILES: CC(=O)Oc1ccccc1

Atoms in the order of the SMILES: C8, C15, O4, O12, C9, C18, C11, C14, C13, C5

atom x y z
H1 -0.1091 -0.0301 0.1009
H2 0.2373 -0.0471 -0.0240
H3 0.1499 -0.1637 -0.2265
C4 0.1117 -0.1879 -0.1271
H5 -0.1655 0.1367 0.2733
H6 -0.0851 0.1997 -0.1028
H7 0.1118 0.0983 -0.1785
C8 -0.0499 0.1122 -0.0491
H9 0.0920 -0.0902 0.0643
H10 0.1717 -0.2709 -0.0898
C11 -0.1045 0.1653 0.1879
H12 -0.0610 -0.2661 -0.0525
H13 0.0857 0.1731 0.1549
H14 -0.0849 -0.1580 -0.1711
O15 0.0299 0.1577 0.2316
H16 -0.1305 0.2682 0.1606
H17 -0.2375 0.0769 0.0454
C18 0.0639 0.0554 -0.0911
N19 -0.0255 -0.2346 -0.1418
C20 0.1303 -0.0665 -0.0350
C21 -0.1312 0.0720 0.0702

Bonds of each atom but hydrogen, with their lengths:
C4: H3 0.1092, H10 0.1090, N19 0.1457, C20 0.1535
C8: H6 0.1085, C18 0.1339, C21 0.1499
C11: H5 0.1088, O15 0.1415, H16 0.1096, C21 0.1525
O15: C11 0.1415, H13 0.0961
C18: H7 0.1085, C8 0.1339, C20 0.1497
N19: C4 0.1457, H12 0.1011, H14 0.1013
C20: H2 0.1093, C4 0.1535, H9 0.1090, C18 0.1497
C21: H1 0.1089, C8 0.1499, C11 0.1525, H17 0.1093

Double bond: C8=C18

SMILES: NCC/C=C\CCO

Atoms in the order of the SMILES: N19, C4, C20, C18, C8, C21, C11, O15